Calculated positions (nm), relaxed positions (nm), forces (kJ/mol/nm, ±9) and work on the way back, half of force times distance (kJ/mol), distorted molecules. Atoms in the order of the SMILES, hydrogens last

# NCCC[C@@H](Br)c1ccc(F)cc1

Positions:
N1 -0.1702 -0.1186 0.2593
C2 -0.0861 -0.2172 0.2183
C3 -0.0915 -0.2302 0.0571
C4 -0.0476 -0.1131 -0.0254
C5 0.0640 -0.0536 0.0276
Br6 0.2323 -0.1345 0.0218
C7 0.0674 0.0790 -0.0605
C8 0.0947 0.0714 -0.2164
C9 0.1113 0.1861 -0.2766
C10 0.0980 0.3078 -0.2145
F11 0.1023 0.4211 -0.3021
C12 0.0716 0.3387 -0.0892
C13 0.0555 0.2176 0.0001
H14 -0.1709 -0.0852 0.3550
H15 -0.2816 -0.1457 0.2250
H16 0.0257 -0.1805 0.2591
H17 -0.1125 -0.3021 0.2777
H18 -0.0057 -0.3215 0.0530
H19 -0.1591 -0.2861 0.0493
H20 -0.1427 -0.0585 -0.0162
H21 -0.0522 -0.1520 -0.1220
H22 0.0268 -0.0081 0.1256
H23 0.1268 -0.0202 -0.2492
H24 0.1303 0.1712 -0.3905
H25 0.0523 0.4141 -0.0587
H26 0.0412 0.2078 0.0981

Relaxed positions:
N1 -0.1770 -0.1087 0.2505
C2 -0.0828 -0.2163 0.2194
C3 -0.0812 -0.2452 0.0701
C4 -0.0585 -0.1223 -0.0174
C5 0.0595 -0.0355 0.0226
Br6 0.2259 -0.1421 0.0210
C7 0.0762 0.0852 -0.0645
C8 0.1015 0.0735 -0.2012
C9 0.1117 0.1862 -0.2815
C10 0.0962 0.3108 -0.2230
F11 0.1060 0.4201 -0.3004
C12 0.0714 0.3263 -0.0881
C13 0.0617 0.2121 -0.0091
H14 -0.1781 -0.0906 0.3500
H15 -0.2710 -0.1368 0.2256
H16 0.0164 -0.1842 0.2514
H17 -0.1042 -0.3097 0.2725
H18 -0.0040 -0.3196 0.0502
H19 -0.1765 -0.2903 0.0411
H20 -0.1457 -0.0569 -0.0123
H21 -0.0471 -0.1531 -0.1214
H22 0.0497 -0.0048 0.1262
H23 0.1154 -0.0245 -0.2449
H24 0.1319 0.1788 -0.3873
H25 0.0603 0.4253 -0.0465
H26 0.0422 0.2222 0.0967

Forces:
N1 -6582 3006 -1131
C2 4314 520 -271
C3 13172 2008 5388
C4 -6318 -4355 435
C5 912 7305 562
Br6 546 -701 261
C7 1443 3298 -1580
C8 -863 -265 7654
C9 617 267 -4670
C10 -96 3170 -3149
F11 141 -1570 951
C12 2753 -18957 -2204
C13 1312 -2954 -6921
H14 -7 -563 -184
H15 3897 1152 1603
H16 -2423 -1218 -1226
H17 538 -1709 -598
H18 -1452 2131 -374
H19 -10644 -6750 -2560
H20 797 1221 -198
H21 764 -108 -1931
H22 1375 -1108 -561
H23 167 -1954 -1238
H24 -118 1185 1995
H25 -3639 16177 6196
H26 -607 772 3752

Work:
N1 42.2
C2 7.2
C3 87.8
C4 56.2
C5 62.7
Br6 0.8
C7 19.7
C8 55.0
C9 11.6
C10 18.2
F11 1.9
C12 116.0
C13 44.0
H14 2.0
H15 26.3
H16 18.2
H17 10.3
H18 1.3
H19 117.3
H20 -0.6
H21 1.4
H22 13.7
H23 0.6
H24 7.6
H25 113.8
H26 2.6

Sum of the work: 837.9 kJ/mol. Energy above the relaxed shape: 834.3 kJ/mol

# C=CC[C@@H]1CC[C@@H]1CF

Positions:
C1 0.0065 0.0061 0.3043
C2 -0.0430 -0.0679 0.2115
C3 0.0405 -0.1095 0.0917
C4 -0.0332 -0.0758 -0.0396
C5 0.0309 -0.1033 -0.1718
C6 -0.0284 0.0294 -0.2265
C7 -0.0591 0.0857 -0.0774
C8 0.0451 0.1673 -0.0299
F9 0.1688 0.1343 -0.0577
H10 0.1052 0.0546 0.3036
H11 -0.0631 0.0339 0.3939
H12 -0.1326 -0.1150 0.2202
H13 0.0587 -0.2121 0.0895
H14 0.1346 -0.0496 0.0906
H15 -0.1397 -0.1261 -0.0357
H16 0.1429 -0.0947 -0.1700
H17 0.0078 -0.1946 -0.2353
H18 0.0303 0.0895 -0.2807
H19 -0.1244 0.0101 -0.2838
H20 -0.1617 0.1121 -0.0628
H21 0.0184 0.2693 -0.0801
H22 0.0330 0.1844 0.0753

Relaxed positions:
C1 -0.0003 0.0103 0.3065
C2 -0.0416 -0.0720 0.2103
C3 0.0374 -0.1078 0.0883
C4 -0.0378 -0.0765 -0.0400
C5 0.0304 -0.1036 -0.1760
C6 -0.0332 0.0265 -0.2300
C7 -0.0599 0.0711 -0.0841
C8 0.0389 0.1721 -0.0320
F9 0.1700 0.1350 -0.0630
H10 0.0975 0.0567 0.3023
H11 -0.0621 0.0325 0.3923
H12 -0.1402 -0.1169 0.2185
H13 0.0587 -0.2152 0.0893
H14 0.1334 -0.0561 0.0893
H15 -0.1350 -0.1263 -0.0376
H16 0.1386 -0.0946 -0.1682
H17 0.0050 -0.1965 -0.2265
H18 0.0304 0.0916 -0.2897
H19 -0.1259 0.0077 -0.2837
H20 -0.1594 0.1111 -0.0638
H21 0.0219 0.2693 -0.0784
H22 0.0330 0.1818 0.0762

Forces:
C1 -675 2729 3972
C2 2698 -1179 -2600
C3 -611 2807 -761
C4 -2710 43 1467
C5 1187 167 -1987
C6 -3521 -1829 1809
C7 -195 -6679 -2600
C8 -2133 5483 580
F9 2224 -1052 -760
H10 -506 -403 -158
H11 1492 -480 -1482
H12 -2606 -951 285
H13 550 -1715 225
H14 -416 -768 182
H15 1792 853 -86
H16 -924 -112 232
H17 14 888 1125
H18 2256 2086 -2086
H19 1011 293 716
H20 -161 746 384
H21 978 -992 790
H22 257 65 755

Work:
C1 12.4
C2 5.9
C3 4.6
C4 5.9
C5 3.9
C6 7.9
C7 57.5
C8 19.2
F9 3.0
H10 1.6
H11 2.3
H12 10.6
H13 2.6
H14 2.6
H15 4.2
H16 2.2
H17 4.1
H18 11.7
H19 -1.1
H20 -0.8
H21 2.4
H22 0.3

Sum of the work: 163.0 kJ/mol. Energy above the relaxed shape: 163.3 kJ/mol

# C=C(C)CC(=O)OCCC#N

Positions:
C1 -0.2350 0.0101 -0.0530
C2 -0.1705 0.0580 0.0534
C3 -0.1602 0.2042 0.0843
C4 -0.0987 -0.0354 0.1485
C5 0.0475 -0.0356 0.1130
O6 0.1438 0.0648 0.1523
O7 0.0774 -0.1396 0.0323
C8 0.2100 -0.1393 -0.0207
C9 0.2226 -0.0399 -0.1353
C10 0.1291 -0.0694 -0.2438
N11 0.0552 -0.0937 -0.3293
H12 -0.2839 0.0764 -0.1230
H13 -0.2394 -0.0960 -0.0732
H14 -0.2076 0.2640 0.0068
H15 -0.2083 0.2265 0.1798
H16 -0.0558 0.2344 0.0936
H17 -0.1381 -0.1363 0.1401
H18 -0.1082 -0.0001 0.2511
H19 0.2810 -0.1135 0.0575
H20 0.2271 -0.2409 -0.0550
H21 0.3241 -0.0429 -0.1747
H22 0.2040 0.0608 -0.0985

Relaxed positions:
C1 -0.2350 0.0101 -0.0530
C2 -0.1705 0.0580 0.0534
C3 -0.1602 0.2042 0.0843
C4 -0.0987 -0.0354 0.1485
C5 0.0475 -0.0356 0.1130
O6 0.1278 0.0480 0.1458
O7 0.0774 -0.1396 0.0323
C8 0.2100 -0.1393 -0.0207
C9 0.2226 -0.0399 -0.1353
C10 0.1291 -0.0694 -0.2438
N11 0.0552 -0.0937 -0.3293
H12 -0.2839 0.0764 -0.1230
H13 -0.2394 -0.0960 -0.0732
H14 -0.2076 0.2640 0.0068
H15 -0.2083 0.2265 0.1798
H16 -0.0558 0.2344 0.0936
H17 -0.1381 -0.1363 0.1401
H18 -0.1082 -0.0001 0.2511
H19 0.2810 -0.1135 0.0575
H20 0.2271 -0.2409 -0.0550
H21 0.3241 -0.0429 -0.1747
H22 0.2040 0.0608 -0.0985

Forces:
C1 25 -32 29
C2 -18 114 -74
C3 29 20 25
C4 406 385 214
C5 4823 4189 1420
O6 -5546 -5894 -2404
O7 22 1337 906
C8 357 -6 -148
C9 -68 9 0
C10 36 1 5
N11 -31 -15 -15
H12 -4 -7 18
H13 3 -7 -14
H14 -11 -10 0
H15 2 -7 -13
H16 -2 -26 7
H17 94 -44 -30
H18 -19 7 -13
H19 -68 28 31
H20 -43 -25 -9
H21 11 -20 19
H22 2 2 47

Work:
C1 0.0
C2 0.0
C3 0.0
C4 0.0
C5 0.0
O6 101.7
O7 0.0
C8 0.0
C9 0.0
C10 0.0
N11 0.0
H12 0.0
H13 0.0
H14 0.0
H15 0.0
H16 0.0
H17 0.0
H18 0.0
H19 0.0
H20 0.0
H21 0.0
H22 0.0

Sum of the work: 101.7 kJ/mol. Energy above the relaxed shape: 133.4 kJ/mol

# C/N=C(\O)Cc1ccc([N+](=O)[O-])cc1

Positions:
C1 0.3753 -0.0796 -0.1051
N2 0.2785 0.0335 -0.0901
C3 0.1581 0.0163 -0.1413
O4 0.1203 -0.0929 -0.2066
C5 0.0547 0.1211 -0.1239
C6 -0.0503 0.0781 -0.0255
C7 -0.1732 0.0301 -0.0692
C8 -0.2664 -0.0171 0.0246
C9 -0.2329 -0.0102 0.1623
N10 -0.3305 -0.0526 0.2594
O11 -0.4407 -0.0937 0.2206
O12 -0.3025 -0.0443 0.3769
C13 -0.1131 0.0380 0.2018
C14 -0.0165 0.0830 0.1099
H15 0.3392 -0.1621 -0.0529
H16 0.4664 -0.0505 -0.0633
H17 0.3931 -0.1042 -0.2084
H18 0.1864 -0.1580 -0.2091
H19 0.0074 0.1351 -0.2214
H20 0.1072 0.2138 -0.0948
H21 -0.1922 0.0213 -0.1742
H22 -0.3636 -0.0505 -0.0030
H23 -0.0879 0.0407 0.3077
H24 0.0781 0.1185 0.1360

Relaxed positions:
C1 0.3737 -0.0762 -0.1048
N2 0.2781 0.0325 -0.0901
C3 0.1632 0.0159 -0.1407
O4 0.1188 -0.0934 -0.2082
C5 0.0553 0.1192 -0.1279
C6 -0.0483 0.0756 -0.0273
C7 -0.1727 0.0279 -0.0680
C8 -0.2664 -0.0147 0.0251
C9 -0.2332 -0.0089 0.1595
N10 -0.3317 -0.0536 0.2587
O11 -0.4387 -0.0957 0.2175
O12 -0.3006 -0.0461 0.3767
C13 -0.1102 0.0376 0.2035
C14 -0.0179 0.0797 0.1090
H15 0.3400 -0.1670 -0.0539
H16 0.4682 -0.0465 -0.0603
H17 0.3928 -0.1002 -0.2099
H18 0.1877 -0.1606 -0.2095
H19 0.0086 0.1342 -0.2252
H20 0.1025 0.2119 -0.0962
H21 -0.1963 0.0237 -0.1734
H22 -0.3633 -0.0518 -0.0044
H23 -0.0888 0.0405 0.3092
H24 0.0790 0.1158 0.1406

Forces:
C1 -1579 1862 -852
N2 -1638 -464 -869
C3 3851 279 1608
O4 -2332 644 -586
C5 -112 351 -724
C6 730 291 219
C7 -477 -654 1137
C8 834 688 531
C9 -986 -246 -2341
N10 -1534 -469 72
O11 777 241 -316
O12 567 134 729
C13 2341 761 1228
C14 -2605 -948 -706
H15 -531 -1612 831
H16 1271 486 631
H17 13 -186 -560
H18 1409 -1082 66
H19 16 207 13
H20 -358 -483 -36
H21 -196 104 -316
H22 -379 -292 -197
H23 -238 -28 -218
H24 1159 419 656

Work:
C1 4.3
N2 0.6
C3 10.2
O4 2.1
C5 1.1
C6 0.2
C7 1.3
C8 1.0
C9 3.3
N10 1.1
O11 1.0
O12 0.3
C13 4.3
C14 3.7
H15 3.3
H16 3.1
H17 0.0
H18 2.3
H19 -0.1
H20 1.3
H21 0.4
H22 0.3
H23 -0.1
H24 1.5

Sum of the work: 46.5 kJ/mol. Energy above the relaxed shape: 46.6 kJ/mol